Distorted molecules, calculated positions (Å), relaxed positions (Å), forces (eV/Å, ±0.009) and work on the way back, half of force times distance (eV). Atoms in the order of the SMILES, hydrogens last

# CC(C)(C)CC(=O)[C@H](O)C(F)(F)F

{"atoms": ["C", "C", "C", "C", "C", "C", "O", "C", "O", "C", "F", "F", "F", "H", "H", "H", "H", "H", "H", "H", "H", "H", "H", "H", "H", "H"],
 "positions": [[2.15, -1.58, -0.16], [0.74, -1.18, 0.22], [0.72, -0.63, 1.6], [-0.21, -2.4, 0.12], [0.29, -0.08, -0.82], [-1.04, 0.5, -0.5], [-2.1, -0.09, -0.72], [-1.12, 1.83, 0.17], [-2.43, 2.06, 0.69], [-0.82, 2.94, -0.86], [-1.64, 2.94, -1.91], [0.44, 2.9, -1.29], [-1.01, 4.19, -0.28], [2.83, -0.76, -0.07], [2.47, -2.4, 0.46], [2.18, -2.0, -1.17], [1.12, -1.37, 2.33], [1.32, 0.23, 1.71], [-0.33, -0.36, 1.91], [-0.24, -2.83, -0.91], [-1.24, -2.18, 0.38], [0.17, -3.18, 0.76], [1.06, 0.7, -0.91], [0.21, -0.51, -1.85], [-0.44, 1.91, 0.94], [-2.96, 1.34, 0.27]],
 "relaxed_positions": [[2.14, -1.61, -0.18], [0.72, -1.19, 0.18], [0.7, -0.64, 1.6], [-0.2, -2.41, 0.09], [0.29, -0.1, -0.83], [-1.06, 0.49, -0.51], [-2.1, -0.09, -0.72], [-1.15, 1.87, 0.16], [-2.42, 2.06, 0.68], [-0.85, 2.98, -0.84], [-1.65, 2.91, -1.91], [0.42, 2.92, -1.27], [-1.02, 4.18, -0.28], [2.83, -0.77, -0.1], [2.48, -2.4, 0.49], [2.18, -1.99, -1.21], [1.07, -1.39, 2.3], [1.35, 0.24, 1.69], [-0.31, -0.36, 1.92], [-0.21, -2.82, -0.91], [-1.23, -2.16, 0.35], [0.15, -3.18, 0.78], [1.04, 0.68, -0.85], [0.23, -0.55, -1.83], [-0.4, 1.94, 0.95], [-2.98, 1.38, 0.26]],
 "forces": [[-0.45, -0.77, -0.73], [-1.04, -0.25, -1.47], [-1.35, -0.35, 1.54], [0.3, -0.08, -1.14], [0.59, -0.48, -0.83], [-1.14, -1.47, -0.37], [1.06, 0.56, 0.16], [-2.79, 1.38, -1.3], [0.71, -0.71, -0.69], [-0.34, 2.18, 0.95], [0.17, -0.55, 0.01], [-0.25, -0.02, 0.0], [0.5, -1.74, -0.47], [0.53, 0.47, 0.05], [0.28, -0.23, 0.61], [0.01, 0.3, -0.11], [-0.32, 0.18, -0.35], [0.64, 0.97, -0.02], [0.89, -0.3, -0.13], [0.18, 0.49, 0.76], [0.11, 0.21, 0.15], [0.04, -0.28, 0.34], [-0.24, -0.14, 0.35], [0.02, -0.03, 0.78], [1.69, 0.23, 1.63], [0.19, 0.44, 0.26]],
 "work": [[0.02], [0.04], [0.02], [0.02], [0.01], [0.02], [0.0], [0.08], [0.01], [0.06], [0.01], [0.0], [0.01], [0.0], [0.01], [0.0], [0.01], [0.01], [0.01], [0.01], [0.0], [0.0], [0.01], [0.01], [0.05], [0.01]]}

Sum of the work: 0.41 eV. Energy above the relaxed shape: 0.42 eV

# CC(C)(C)C[C@H](O)[C@@H](O)CN

{"atoms": ["C", "C", "C", "C", "C", "C", "O", "C", "O", "C", "N", "H", "H", "H", "H", "H", "H", "H", "H", "H", "H", "H", "H", "H", "H", "H", "H", "H", "H", "H"],
 "positions": [[0.43, -3.0, 0.32], [-0.18, -1.6, 0.95], [0.83, -1.34, 2.12], [-1.69, -1.93, 1.38], [-0.19, -0.58, -0.33], [-0.43, 0.81, 0.16], [-1.4, 0.99, 1.08], [-0.23, 1.78, -0.83], [-0.52, 3.18, -0.32], [0.93, 1.81, -1.75], [0.97, 3.08, -2.6], [1.3, -2.8, -0.1], [-0.36, -3.26, -0.62], [0.33, -3.76, 0.78], [0.27, -0.39, 2.55], [1.7, -1.0, 1.67], [0.88, -2.21, 2.77], [-2.23, -2.28, 0.67], [-2.02, -1.01, 1.95], [-1.51, -2.72, 2.09], [0.87, -0.63, -0.77], [-0.94, -0.78, -0.83], [0.51, 1.2, 0.96], [-1.59, 2.01, 1.06], [-1.0, 1.63, -1.54], [-0.24, 3.86, -1.12], [1.26, 0.91, -2.2], [1.78, 2.11, -0.97], [0.5, 2.8, -3.33], [1.99, 3.36, -2.81]],
 "relaxed_positions": [[0.36, -2.95, 0.23], [-0.16, -1.67, 0.88], [0.76, -1.28, 2.03], [-1.57, -1.94, 1.42], [-0.17, -0.58, -0.21], [-0.29, 0.86, 0.25], [-1.49, 1.03, 0.99], [-0.3, 1.84, -0.92], [-0.56, 3.12, -0.36], [1.01, 1.89, -1.69], [0.97, 3.05, -2.59], [1.38, -2.83, -0.12], [-0.26, -3.24, -0.62], [0.34, -3.78, 0.95], [0.39, -0.41, 2.57], [1.77, -1.06, 1.67], [0.84, -2.11, 2.74], [-2.24, -2.22, 0.61], [-1.98, -1.06, 1.91], [-1.54, -2.76, 2.13], [0.77, -0.66, -0.76], [-0.97, -0.79, -0.92], [0.57, 1.13, 0.88], [-1.61, 1.98, 1.07], [-1.12, 1.56, -1.6], [-0.23, 3.75, -1.02], [1.19, 0.95, -2.21], [1.83, 2.05, -0.98], [0.42, 2.84, -3.42], [1.89, 3.3, -2.91]],
 "forces": [[-6.48, 9.94, -7.43], [0.18, -3.32, -2.22], [-4.97, 2.93, -0.32], [6.32, 4.01, 6.29], [8.02, 1.07, 7.85], [6.89, 0.63, 5.29], [-3.79, 2.65, -0.18], [-2.84, 4.64, -3.76], [1.46, 0.33, -2.36], [4.86, 3.58, 3.83], [3.8, 0.31, 4.74], [3.99, 0.49, -1.59], [2.14, 0.72, 1.95], [-0.75, -9.45, 6.87], [1.69, -1.83, 0.29], [1.89, 0.26, -0.32], [0.15, 0.27, 0.09], [-3.91, -1.85, -5.15], [-0.26, -1.41, -1.02], [-0.41, -0.38, 0.53], [-1.88, -0.01, 0.06], [-6.68, -2.76, -5.62], [-0.73, -1.61, -2.15], [0.42, -2.53, 0.16], [-1.98, -0.08, -1.03], [-0.71, -2.88, 2.6], [-0.25, -0.82, -0.76], [-1.02, -1.12, -1.42], [-2.56, -0.8, -5.48], [-2.62, -0.98, 0.28]],
 "work": [[0.81], [0.2], [0.28], [0.48], [0.55], [0.74], [0.23], [0.41], [0.01], [0.45], [0.02], [0.17], [0.11], [0.67], [0.12], [0.06], [0.01], [0.12], [0.05], [0.02], [0.09], [0.37], [0.12], [0.03], [0.15], [0.28], [0.0], [0.02], [0.33], [0.15]]}

Sum of the work: 7.06 eV. Energy above the relaxed shape: 7.11 eV

# COC(=O)CC(=O)/C=C(\O)P(C)C

{"atoms": ["C", "O", "C", "O", "C", "C", "O", "C", "C", "O", "P", "C", "C", "H", "H", "H", "H", "H", "H", "H", "H", "H", "H", "H", "H", "H"],
 "positions": [[-3.16, -0.52, 2.87], [-3.06, 0.23, 1.65], [-2.17, 1.23, 1.69], [-1.51, 1.51, 2.65], [-2.08, 1.91, 0.35], [-1.2, 1.13, -0.61], [-1.6, 0.9, -1.75], [0.11, 0.71, -0.15], [1.04, 0.11, -0.59], [0.62, -0.31, -2.22], [2.59, -0.54, -0.38], [2.43, -2.32, -0.8], [3.59, 0.0, -1.82], [-2.19, -0.95, 3.13], [-3.48, 0.13, 3.68], [-3.89, -1.29, 2.68], [-1.64, 2.89, 0.51], [-3.06, 2.01, -0.11], [0.43, 0.94, 0.86], [-0.29, 0.06, -2.37], [1.73, -2.8, -0.11], [3.4, -2.8, -0.67], [2.09, -2.47, -1.82], [4.58, -0.44, -1.74], [3.14, -0.3, -2.76], [3.7, 1.08, -1.8]],
 "relaxed_positions": [[-3.16, -0.52, 2.87], [-3.06, 0.23, 1.65], [-2.17, 1.23, 1.69], [-1.51, 1.51, 2.65], [-2.08, 1.91, 0.35], [-1.2, 1.13, -0.61], [-1.6, 0.9, -1.75], [0.11, 0.71, -0.15], [0.94, 0.01, -0.97], [0.62, -0.31, -2.22], [2.59, -0.54, -0.38], [2.43, -2.32, -0.8], [3.59, 0.0, -1.82], [-2.19, -0.95, 3.13], [-3.48, 0.13, 3.68], [-3.89, -1.29, 2.68], [-1.64, 2.89, 0.51], [-3.06, 2.01, -0.11], [0.43, 0.94, 0.86], [-0.29, 0.06, -2.37], [1.73, -2.8, -0.11], [3.4, -2.8, -0.67], [2.09, -2.47, -1.82], [4.58, -0.44, -1.74], [3.14, -0.3, -2.76], [3.7, 1.08, -1.8]],
 "forces": [[0.0, -0.02, 0.05], [0.05, 0.08, -0.08], [-0.06, -0.09, 0.15], [0.01, 0.03, -0.03], [0.17, -0.05, 0.02], [-1.16, -0.02, -1.48], [0.05, 0.39, 1.11], [-5.9, 5.29, 6.71], [3.54, -5.96, -11.48], [0.93, 0.35, 2.08], [3.35, -1.05, 1.51], [-0.42, 0.11, -0.06], [-0.42, 0.25, -0.12], [-0.01, 0.0, 0.0], [0.01, 0.0, -0.01], [0.0, 0.0, 0.0], [0.02, 0.0, 0.01], [0.03, -0.02, -0.03], [-0.9, 0.78, 0.94], [0.93, -0.27, 0.43], [0.0, -0.04, -0.01], [0.01, 0.16, 0.07], [-0.06, 0.07, 0.05], [-0.08, -0.03, 0.18], [-0.07, 0.04, 0.05], [0.01, 0.01, -0.03]],
 "work": [[0.0], [0.0], [0.0], [0.0], [0.0], [0.0], [0.0], [0.0], [2.3], [0.0], [0.0], [0.0], [0.0], [0.0], [0.0], [0.0], [0.0], [0.0], [0.0], [0.0], [0.0], [0.0], [0.0], [0.0], [0.0], [0.0]]}

Sum of the work: 2.30 eV. Energy above the relaxed shape: 2.98 eV